Computed electron affinities of radicals (gas phase, 298.15 K, ±0.5 kcal/mol)

radical	anion	electron affinity (kcal/mol)
CN(C)C(C[NH])CCC=O	CN(C)C(C[NH-])CCC=O	26.3
CCCCC(C[NH])NC(C)=O	CCCCC(C[NH-])NC(C)=O	35.6
COC(=O)[C](CCC1CC1)CC(C)C	COC(=O)[C-](CCC1CC1)CC(C)C	37.4
COC(=O)C(CCC[NH])CS(C)(=O)=O	COC(=O)C(CCC[NH-])CS(C)(=O)=O	38.3
[CH2]C(=O)NC(CN)CCCC	[CH2-]C(=O)NC(CN)CCCC	39.0
CCCC[C](CS)C(=O)OC	CCCC[C-](CS)C(=O)OC	42.2
CN(C)CC(C[CH]S(C)(=O)=O)N(C)C	CN(C)CC(C[CH-]S(C)(=O)=O)N(C)C	44.1
CN(C)C(CN)C[CH]C=O	CN(C)C(CN)C[CH-]C=O	45.3
CCCC[C](C=O)CSC	CCCC[C-](C=O)CSC	47.5
CN(C)C[C](C=O)CCCl	CN(C)C[C-](C=O)CCCl	51.5
[CH2]S(=O)(=O)CCC(CN(C)C)N(C)C	[CH2-]S(=O)(=O)CCC(CN(C)C)N(C)C	51.8
CN(C)C(CS)C[CH]S(C)(=O)=O	CN(C)C(CS)C[CH-]S(C)(=O)=O	52.1
COC(=O)C([CH]S(C)(=O)=O)CCCN	COC(=O)C([CH-]S(C)(=O)=O)CCCN	52.4
CCCCC(C[S])C(=O)OC	CCCCC(C[S-])C(=O)OC	52.7
[CH2]S(=O)(=O)CCC(CS)N(C)C	[CH2-]S(=O)(=O)CCC(CS)N(C)C	53.3
COC(=O)[C](CCCN)CS(C)(=O)=O	COC(=O)[C-](CCCN)CS(C)(=O)=O	54.7
[CH2]S(=O)(=O)CC(CCCN)C(=O)OC	[CH2-]S(=O)(=O)CC(CCCN)C(=O)OC	56.7
CN(C)CC([O])CC[N+](=O)[O-]	CN(C)CC([O-])CC[N+](=O)[O-]	58.4
CN(C)C(C[S])CCS(C)(=O)=O	CN(C)C(C[S-])CCS(C)(=O)=O	59.9
CCCCC(CN)[N]C(C)=O	CCCCC(CN)[N-]C(C)=O	64.3